# Conformers (calculated, gas phase, atoms numbered as in the SMILES, hydrogens last, machine-learned potential, ±0.4 kJ/mol)

## COC[C@@](O)(C#N)S(C)(=O)=O

| conformer | shape | ΔE (kJ/mol) |
| --- | --- | --- |
| 1 | C1-O2-C3-C4 -177°; O2-C3-C4-O5 -179°; C3-C4-O5-H17 -161°; C3-C4-S8-C9 -86°; hydrogen bond O5-H···O11 2.15 Å | 0.00 |
| 2 | C1-O2-C3-C4 180°; O2-C3-C4-O5 46°; C3-C4-O5-H17 -46°; C3-C4-S8-C9 -169°; hydrogen bond O5-H···O2 2.15 Å | 5.13 |
| 3 | C1-O2-C3-C4 176°; O2-C3-C4-O5 -49°; C3-C4-O5-H17 34°; C3-C4-S8-C9 178°; hydrogen bond O5-H···O2 2.08 Å | 6.14 |
| 4 | C1-O2-C3-C4 80°; O2-C3-C4-O5 -72°; C3-C4-O5-H17 -70°; C3-C4-S8-C9 -169°; hydrogen bond O5-H···O10 2.24 Å | 13.28 |

## N#CCNC(=O)NCC(F)(F)F

| conformer | shape | ΔE (kJ/mol) |
| --- | --- | --- |
| 1 | C2-C3-N4-C5 83°; C3-N4-C5-O6 13°; N4-C5-N7-C8 -170°; C5-N7-C8-C9 98°; N7-C8-C9-F10 178° | 0.00 |
| 2 | C2-C3-N4-C5 -81°; C3-N4-C5-O6 -12°; N4-C5-N7-C8 178°; C5-N7-C8-C9 120°; N7-C8-C9-F10 59° | 1.84 |
| 3 | C2-C3-N4-C5 -86°; C3-N4-C5-O6 -13°; N4-C5-N7-C8 -180°; C5-N7-C8-C9 113°; N7-C8-C9-F10 178° | 1.84 |
| 4 | C2-C3-N4-C5 171°; C3-N4-C5-O6 -10°; N4-C5-N7-C8 170°; C5-N7-C8-C9 -97°; N7-C8-C9-F10 -59° | 2.38 |
| 5 | C2-C3-N4-C5 -169°; C3-N4-C5-O6 9°; N4-C5-N7-C8 -176°; C5-N7-C8-C9 -120°; N7-C8-C9-F10 61° | 2.53 |